Computed electron affinities of radicals (gas phase, 298.15 K, ±0.5 kcal/mol)

| radical | anion | electron affinity (kcal/mol) |
| --- | --- | --- |
| [O]OCCF | [O-]OCCF | 35.3 |
| N#C[CH]OC(=O)c1cccc(CO)c1 | N#C[CH-]OC(=O)c1cccc(CO)c1 | 44.8 |
| COC(=O)[CH]N=CCS | COC(=O)[CH-]N=CCS | 46.4 |
| COC(=O)CN=CC[S] | COC(=O)CN=CC[S-] | 55.9 |
| N#CCOC(=O)c1cccc(C[O])c1 | N#CCOC(=O)c1cccc(C[O-])c1 | 58.4 |
| CC(C)c1ncc(C=O)c(C=NO)c1[S] | CC(C)c1ncc(C=O)c(C=NO)c1[S-] | 72.6 |
| N#C[CH]C(=O)CC(=O)N=[N+]=[N-] | N#C[CH-]C(=O)CC(=O)N=[N+]=[N-] | 76.2 |
| O=C(O)[CH]S(=O)(=O)NCCO | O=C(O)[CH-]S(=O)(=O)NCCO | 81.7 |
| N#CCC(=O)[CH]C(=O)N=[N+]=[N-] | N#CCC(=O)[CH-]C(=O)N=[N+]=[N-] | 87.4 |
| O=C(O)CS(=O)(=O)[N]CCO | O=C(O)CS(=O)(=O)[N-]CCO | 92.4 |
| [O]C(=O)CS(=O)(=O)NCCO | O=C([O-])CS(=O)(=O)NCCO | 105.9 |